## Reaction thermochemistry, computed (isolated molecules, 298.15 K, from a machine-learned potential, ±0.03 eV)

| reaction | type | heat of reaction (eV) | ΔG (eV) |
| --- | --- | --- | --- |
| O=CCSSCCc1ccccc1Cl + Cl (hydrogen chloride) -> O=CCSSCCc1ccccc1 + ClCl (chlorine) | reverse of the chlorination of the aromatic ring | 1.317 | 1.286 |
| OC(O)CSSCCc1ccccc1 -> O=CCSSCCc1ccccc1 + O (water) | reverse of the hydration of the carbonyl group | 0.390 | -0.130 |
| CN=CCSSCCc1ccccc1 + O (water) -> O=CCSSCCc1ccccc1 + CN (methylamine) | reverse of the imine formation with methylamine | 0.238 | 0.174 |
| O=CCSSCCc1cccc(Cl)c1 + Cl (hydrogen chloride) -> O=CCSSCCc1ccccc1 + ClCl (chlorine) | reverse of the chlorination of the aromatic ring | 1.274 | 1.260 |
| O=[N+]([O-])C(Cl)SSCCO + Cl (hydrogen chloride) -> O=[N+]([O-])CSSCCO + ClCl (chlorine) | reverse of the chlorination of a saturated carbon | 0.943 | 0.926 |
| O=[N+]([O-])CS + OCCS -> O=[N+]([O-])CSSCCO + [H][H] (hydrogen) | reverse of the cleavage of the disulfide with hydrogen | 0.192 | 0.382 |
| C=CSSC[N+](=O)[O-] + O (water) -> O=[N+]([O-])CSSCCO | reverse of the loss of water | -0.457 | 0.061 |
| NCSSCCO + 2 O (water) -> O=[N+]([O-])CSSCCO + 3 [H][H] (hydrogen) | reverse of the reduction of the nitro group with hydrogen | 4.685 | 4.528 |